Calculated conformers (gas phase, atoms numbered as in the SMILES, hydrogens last, machine-learned potential, ±0.1 kcal/mol)

**O=C(CC(F)(F)F)Nc1cccc(O)c1**

conformer: shape, relative energy (kcal/mol)
1: O1-C2-C3-C4 124°; C2-C3-C4-F5 69°; O1-C2-N8-C9 -1°; C2-N8-C9-C10 179°; C12-C13-O14-H22 179°, 0.00
2: O1-C2-C3-C4 -128°; C2-C3-C4-F5 51°; O1-C2-N8-C9 2°; C2-N8-C9-C10 -3°; C12-C13-O14-H22 0°, 0.76
3: O1-C2-C3-C4 127°; C2-C3-C4-F5 -51°; O1-C2-N8-C9 -2°; C2-N8-C9-C10 -1°; C12-C13-O14-H22 -179°, 1.34
4: O1-C2-C3-C4 1°; C2-C3-C4-F5 -61°; O1-C2-N8-C9 0°; C2-N8-C9-C10 180°; C12-C13-O14-H22 -179°, 2.04
5: O1-C2-C3-C4 1°; C2-C3-C4-F5 61°; O1-C2-N8-C9 0°; C2-N8-C9-C10 0°; C12-C13-O14-H22 0°, 2.80

**O=C(CC(F)(F)F)Nc1cccc(S)c1**

1: O1-C2-C3-C4 -125°; C2-C3-C4-F5 -70°; O1-C2-N8-C9 1°; C2-N8-C9-C10 -179°; C12-C13-S14-H22 -180°, 0.00
2: O1-C2-C3-C4 -128°; C2-C3-C4-F5 -69°; O1-C2-N8-C9 2°; C2-N8-C9-C10 178°; C12-C13-S14-H22 -1°, 0.34
3: O1-C2-C3-C4 128°; C2-C3-C4-F5 -51°; O1-C2-N8-C9 -2°; C2-N8-C9-C10 4°; C12-C13-S14-H22 -1°, 0.42
4: O1-C2-C3-C4 0°; C2-C3-C4-F5 180°; O1-C2-N8-C9 0°; C2-N8-C9-C10 -180°; C12-C13-S14-H22 179°, 2.11

**O=C(CC1CC1)Nc1cccc(F)c1**

1: O1-C2-C3-C4 -157°; C2-C3-C4-C5 -86°; O1-C2-N7-C8 -1°; C2-N7-C8-C9 -179°, 0.00
2: O1-C2-C3-C4 -48°; C2-C3-C4-C5 -87°; O1-C2-N7-C8 -2°; C2-N7-C8-C9 -176°, 1.37
3: O1-C2-C3-C4 -20°; C2-C3-C4-C5 -157°; O1-C2-N7-C8 -3°; C2-N7-C8-C9 -177°, 1.50
4: O1-C2-C3-C4 -90°; C2-C3-C4-C5 146°; O1-C2-N7-C8 3°; C2-N7-C8-C9 -2°, 1.80

**O=C(CCO)Nc1cccc(-c2ccccc2)c1**

1: O1-C2-C3-C4 14°; C2-C3-C4-O5 -65°; C3-C4-O5-H23 62°; O1-C2-N6-C7 1°; C2-N6-C7-C8 -173°; hydrogen bond O5-H···O1 2.07 Å, 0.00
2: O1-C2-C3-C4 10°; C2-C3-C4-O5 -65°; C3-C4-O5-H23 64°; O1-C2-N6-C7 2°; C2-N6-C7-C8 -7°; hydrogen bond O5-H···O1 2.09 Å, 0.13
3: O1-C2-C3-C4 134°; C2-C3-C4-O5 72°; C3-C4-O5-H23 -178°; O1-C2-N6-C7 -2°; C2-N6-C7-C8 -176°; hydrogen bond N6-H···O5 1.99 Å, 0.83
4: O1-C2-C3-C4 134°; C2-C3-C4-O5 73°; C3-C4-O5-H23 -178°; O1-C2-N6-C7 0°; C2-N6-C7-C8 -2°; hydrogen bond N6-H···O5 1.99 Å, 0.89

**O=C(CCO)Nc1cccc(Br)c1**

1: O1-C2-C3-C4 6°; C2-C3-C4-O5 -64°; C3-C4-O5-H18 65°; O1-C2-N6-C7 0°; C2-N6-C7-C8 -3°; hydrogen bond O5-H···O1 2.13 Å, 0.00
2: O1-C2-C3-C4 -6°; C2-C3-C4-O5 64°; C3-C4-O5-H18 -66°; O1-C2-N6-C7 0°; C2-N6-C7-C8 -178°; hydrogen bond O5-H···O1 2.13 Å, 0.12
3: O1-C2-C3-C4 -136°; C2-C3-C4-O5 -72°; C3-C4-O5-H18 178°; O1-C2-N6-C7 0°; C2-N6-C7-C8 -177°; hydrogen bond N6-H···O5 1.98 Å, 0.54
4: O1-C2-C3-C4 -145°; C2-C3-C4-O5 -67°; C3-C4-O5-H18 -73°; O1-C2-N6-C7 0°; C2-N6-C7-C8 -1°; hydrogen bond N6-H···O5 1.96 Å, 0.72
5: O1-C2-C3-C4 0°; C2-C3-C4-O5 180°; C3-C4-O5-H18 -180°; O1-C2-N6-C7 0°; C2-N6-C7-C8 -1°, 2.89

**O=C(CCO)Nc1cccc(C(=O)O)c1**

1: O1-C2-C3-C4 -136°; C2-C3-C4-O5 -72°; C3-C4-O5-H20 177°; O1-C2-N6-C7 0°; C2-N6-C7-C8 1°; hydrogen bond N6-H···O5 1.97 Å, 0.00
2: O1-C2-C3-C4 6°; C2-C3-C4-O5 -64°; C3-C4-O5-H20 65°; O1-C2-N6-C7 0°; C2-N6-C7-C8 177°; hydrogen bond O5-H···O1 2.12 Å, 0.41
3: O1-C2-C3-C4 -144°; C2-C3-C4-O5 -68°; C3-C4-O5-H20 -73°; O1-C2-N6-C7 0°; C2-N6-C7-C8 4°; hydrogen bond N6-H···O5 1.97 Å, 0.48
4: O1-C2-C3-C4 144°; C2-C3-C4-O5 68°; C3-C4-O5-H20 72°; O1-C2-N6-C7 0°; C2-N6-C7-C8 -3°; hydrogen bond N6-H···O5 1.96 Å, 0.71
5: O1-C2-C3-C4 -136°; C2-C3-C4-O5 -72°; C3-C4-O5-H20 179°; O1-C2-N6-C7 0°; C2-N6-C7-C8 -177°; hydrogen bond N6-H···O5 1.98 Å, 0.87